Calculated geometry and vibrations (gas phase, Å, at the energy minimum)

Nc1ccc(/N=C\C=C/CCO)cc1, C11H14N2O:

28
Nc1ccc(/N=C\C=C/CCO)cc1
N 2.640 -0.030 -4.460
C 2.278 -0.269 -3.129
C 1.994 -1.564 -2.690
C 1.594 -1.797 -1.384
C 1.421 -0.739 -0.491
N 1.063 -1.032 0.842
C 0.067 -0.440 1.391
C -0.891 0.461 0.748
C -1.835 1.160 1.402
C -2.086 1.176 2.877
C -3.293 0.310 3.228
O -3.060 -1.059 2.956
C 1.713 0.554 -0.926
C 2.141 0.785 -2.227
H 3.080 -0.817 -4.909
H 3.187 0.805 -4.589
H 2.103 -2.395 -3.375
H 1.405 -2.805 -1.040
H -0.111 -0.689 2.433
H -0.838 0.540 -0.330
H -2.521 1.751 0.804
H -1.224 0.822 3.439
H -2.290 2.200 3.197
H -4.178 0.668 2.693
H -3.498 0.371 4.294
H -2.853 -1.143 2.021
H 1.626 1.380 -0.233
H 2.369 1.795 -2.545

Frequencies (harmonic, cm-1): 23, 39, 47, 68, 125, 149, 207, 212, 259, 282, 332, 344, 382, 404, 417, 439, 468, 506, 554, 598, 646, 650, 680, 734, 769, 793, 825, 843, 856, 864, 904, 945, 966, 967, 1008, 1020, 1030, 1050, 1090, 1092, 1141, 1148, 1186, 1205, 1222, 1236, 1277, 1301, 1314, 1346, 1350, 1384, 1394, 1424, 1456, 1467, 1494, 1518, 1546, 1628, 1640, 1655, 1671, 1684, 3010, 3049, 3108, 3115, 3143, 3144, 3170, 3172, 3184, 3191, 3200, 3562, 3662, 3812
Zero-point energy: 147.0 kcal/mol
Entropy at 298.15 K (vibrations below 60 cm^-1 counted as 60): 489.3 J/(mol K)
Rotational constants (GHz): 1.972, 0.257, 0.245

Nc1ccc(/N=C/C=C/CCl)cc1, C10H11ClN2:

24
Nc1ccc(/N=C/C=C/CCl)cc1
N 4.806 1.251 0.419
C 3.508 0.866 0.071
C 2.402 1.534 0.600
C 1.113 1.112 0.308
C 0.896 0.013 -0.526
N -0.385 -0.458 -0.877
C -1.315 -0.409 -0.000
C -2.665 -0.833 -0.326
C -3.657 -0.811 0.573
C -5.040 -1.256 0.268
Cl -6.198 0.100 0.483
C 2.002 -0.630 -1.083
C 3.290 -0.224 -0.775
H 4.889 2.216 0.691
H 5.504 1.005 -0.263
H 2.554 2.395 1.238
H 0.271 1.664 0.702
H -1.135 -0.064 1.023
H -2.833 -1.171 -1.341
H -3.469 -0.456 1.580
H -5.134 -1.595 -0.759
H -5.374 -2.038 0.944
H 1.833 -1.462 -1.752
H 4.136 -0.748 -1.198

Frequencies (harmonic, cm-1): 32, 40, 64, 93, 144, 183, 208, 240, 274, 304, 358, 399, 413, 422, 445, 527, 538, 584, 639, 653, 724, 738, 800, 823, 837, 850, 868, 927, 949, 969, 982, 1006, 1029, 1092, 1104, 1143, 1154, 1187, 1208, 1243, 1273, 1305, 1306, 1314, 1326, 1352, 1390, 1471, 1491, 1549, 1628, 1647, 1658, 1672, 1700, 3036, 3090, 3150, 3165, 3171, 3174, 3177, 3191, 3203, 3565, 3667
Zero-point energy: 119.9 kcal/mol
Entropy at 298.15 K (vibrations below 60 cm^-1 counted as 60): 471.5 J/(mol K)
Rotational constants (GHz): 3.007, 0.182, 0.174

Nc1ccc(/N=C\C=C/CCl)cc1, C10H11ClN2:

24
Nc1ccc(/N=C\C=C/CCl)cc1
N 0.066 -3.577 2.677
C -0.287 -2.638 1.702
C 0.642 -2.209 0.754
C 0.312 -1.225 -0.168
C -0.961 -0.652 -0.172
N -1.368 0.295 -1.135
C -0.672 1.352 -1.339
C 0.482 1.814 -0.568
C 1.288 2.826 -0.925
C 1.221 3.584 -2.203
Cl 0.817 5.304 -1.878
C -1.902 -1.110 0.750
C -1.564 -2.071 1.689
H 0.813 -4.192 2.401
H -0.713 -4.099 3.041
H 1.631 -2.650 0.738
H 1.037 -0.916 -0.908
H -1.032 1.998 -2.134
H 0.662 1.319 0.377
H 2.070 3.135 -0.243
H 2.186 3.597 -2.702
H 0.472 3.209 -2.890
H -2.900 -0.696 0.725
H -2.300 -2.398 2.413

Frequencies (harmonic, cm-1): 24, 32, 49, 73, 144, 182, 226, 266, 279, 333, 379, 412, 421, 436, 493, 544, 573, 639, 646, 678, 719, 738, 769, 819, 826, 843, 859, 933, 943, 959, 968, 1004, 1014, 1030, 1092, 1122, 1142, 1186, 1206, 1223, 1269, 1284, 1303, 1315, 1350, 1392, 1453, 1468, 1501, 1546, 1628, 1641, 1655, 1671, 1687, 3100, 3129, 3164, 3171, 3174, 3176, 3190, 3192, 3202, 3564, 3666
Zero-point energy: 120.2 kcal/mol
Entropy at 298.15 K (vibrations below 60 cm^-1 counted as 60): 469.1 J/(mol K)
Rotational constants (GHz): 2.259, 0.229, 0.219

Nc1ccc(/N=C/C=C/Cc2ccccc2)cc1, C16H16N2:

34
Nc1ccc(/N=C/C=C/Cc2ccccc2)cc1
N 5.455 0.084 -4.339
C 4.377 -0.306 -3.537
C 4.251 -1.629 -3.110
C 3.208 -2.005 -2.278
C 2.285 -1.066 -1.818
N 1.259 -1.519 -0.965
C 0.843 -0.736 -0.042
C -0.233 -1.133 0.847
C -0.680 -0.335 1.826
C -1.788 -0.686 2.769
C -2.946 0.276 2.652
C -3.218 1.202 3.656
C -4.276 2.098 3.530
C -5.075 2.075 2.394
C -4.809 1.156 1.383
C -3.750 0.266 1.511
C 2.401 0.254 -2.259
C 3.432 0.628 -3.110
H 5.839 -0.660 -4.897
H 5.274 0.899 -4.901
H 4.971 -2.367 -3.438
H 3.099 -3.032 -1.962
H 1.287 0.250 0.128
H -0.657 -2.117 0.686
H -0.234 0.648 1.949
H -2.125 -1.704 2.566
H -1.414 -0.665 3.795
H -2.601 1.219 4.545
H -4.476 2.808 4.320
H -5.899 2.767 2.296
H -5.427 1.133 0.497
H -3.542 -0.444 0.721
H 1.665 0.989 -1.964
H 3.502 1.653 -3.452

Frequencies (harmonic, cm-1): 11, 21, 26, 50, 74, 130, 145, 188, 215, 224, 267, 304, 319, 357, 380, 409, 411, 422, 437, 486, 528, 544, 581, 601, 629, 644, 654, 710, 733, 763, 796, 802, 822, 844, 857, 859, 870, 928, 931, 948, 968, 981, 988, 1005, 1010, 1019, 1029, 1050, 1084, 1092, 1102, 1142, 1159, 1174, 1186, 1199, 1209, 1228, 1243, 1280, 1304, 1312, 1322, 1331, 1339, 1351, 1364, 1392, 1470, 1482, 1489, 1533, 1549, 1629, 1634, 1650, 1653, 1659, 1672, 1700, 3028, 3037, 3086, 3137, 3170, 3171, 3171, 3172, 3175, 3186, 3192, 3196, 3202, 3208, 3564, 3666
Zero-point energy: 176.2 kcal/mol
Entropy at 298.15 K (vibrations below 60 cm^-1 counted as 60): 536.7 J/(mol K)
Rotational constants (GHz): 1.331, 0.113, 0.109

Nc1ccc(/N=C/C=C\Cc2ccccc2)cc1, C16H16N2:

34
Nc1ccc(/N=C/C=C\Cc2ccccc2)cc1
N 2.899 5.240 2.099
C 2.608 3.877 1.987
C 3.553 2.915 2.351
C 3.281 1.565 2.195
C 2.076 1.137 1.637
N 1.873 -0.251 1.500
C 1.212 -0.671 0.486
C 0.937 -2.088 0.332
C 0.267 -2.648 -0.688
C -0.337 -1.949 -1.869
C -1.844 -2.076 -1.880
C -2.510 -2.641 -2.964
C -3.898 -2.752 -2.968
C -4.635 -2.296 -1.883
C -3.979 -1.731 -0.793
C -2.593 -1.625 -0.792
C 1.124 2.098 1.291
C 1.386 3.450 1.465
H 2.089 5.828 2.196
H 3.589 5.455 2.799
H 4.501 3.230 2.766
H 4.005 0.820 2.493
H 0.854 0.020 -0.281
H 1.315 -2.715 1.130
H 0.116 -3.721 -0.663
H -0.058 -0.896 -1.886
H 0.058 -2.395 -2.784
H -1.939 -2.997 -3.812
H -4.399 -3.195 -3.817
H -5.712 -2.383 -1.882
H -4.545 -1.376 0.056
H -2.085 -1.199 0.064
H 0.159 1.789 0.913
H 0.633 4.182 1.200

Frequencies (harmonic, cm-1): 11, 19, 28, 57, 69, 124, 161, 184, 209, 259, 269, 302, 329, 371, 380, 410, 421, 431, 461, 492, 528, 562, 584, 622, 628, 637, 654, 710, 734, 755, 767, 802, 822, 845, 848, 859, 870, 923, 939, 946, 968, 981, 988, 1003, 1006, 1017, 1020, 1029, 1050, 1092, 1099, 1142, 1148, 1173, 1186, 1200, 1218, 1224, 1245, 1266, 1304, 1306, 1316, 1337, 1350, 1363, 1370, 1442, 1471, 1484, 1491, 1532, 1548, 1628, 1633, 1640, 1652, 1655, 1670, 1692, 3044, 3056, 3097, 3153, 3169, 3169, 3171, 3174, 3185, 3186, 3189, 3195, 3203, 3207, 3567, 3669
Zero-point energy: 176.4 kcal/mol
Entropy at 298.15 K (vibrations below 60 cm^-1 counted as 60): 534.6 J/(mol K)
Rotational constants (GHz): 0.994, 0.141, 0.130